Reaction enthalpies from bond strengths (calculated, isolated molecules, 298.15 K, bond dissociation enthalpies in kJ/mol, ±2 kJ/mol)

COC1CCCC1OC(C)=O + methane, C → CC(=O)OC1CCCC1C + methanol, CO
Broken: C-O in COC1CCCC1OC(C)=O 355.5, C-H in methane, C 438.0
Formed: C-C in CC(=O)OC1CCCC1C 368.1, O-H in methanol, CO 438.1
ΔH = 793.5 - 806.2 = -12.7 kJ/mol

OCCCO[SiH2]c1cccs1 + chloromethane, CCl → methane, C + OCCCO[SiH2]c1ccc(Cl)s1
Broken: H-C in OCCCO[SiH2]c1cccs1 491.9, C-Cl in chloromethane, CCl 349.7
Formed: H-C in methane, C 438.0, C-Cl in OCCCO[SiH2]c1ccc(Cl)s1 406.3
ΔH = 841.6 - 844.3 = -2.7 kJ/mol

C=CCCC(Cc1ccccc1)C[N+](=O)[O-] + chloromethane, CCl → CC(Cc1ccccc1)C[N+](=O)[O-] + C=CCCCl
Broken: C-C in C=CCCC(Cc1ccccc1)C[N+](=O)[O-] 374.5, C-Cl in chloromethane, CCl 349.7
Formed: C-C in CC(Cc1ccccc1)C[N+](=O)[O-] 373.0, C-Cl in C=CCCCl 355.4
ΔH = 724.2 - 728.4 = -4.2 kJ/mol

COC(=O)C1CC(C(F)(F)F)OC1=O + chlorine, ClCl → hydrogen chloride, Cl + COC(=O)C1CC(Cl)(C(F)(F)F)OC1=O
Broken: H-C in COC(=O)C1CC(C(F)(F)F)OC1=O 415.2, Cl-Cl in chlorine, ClCl 242.0
Formed: H-Cl in hydrogen chloride, Cl 431.1, C-Cl in COC(=O)C1CC(Cl)(C(F)(F)F)OC1=O 338.4
ΔH = 657.2 - 769.5 = -112.3 kJ/mol

FCSCCl + hydrogen fluoride, F → FCF + SCCl
Broken: C-S in FCSCCl 319.7, F-H in hydrogen fluoride, F 570.3
Formed: C-F in FCF 500.5, S-H in SCCl 365.5
ΔH = 890.0 - 866.0 = 24.0 kJ/mol

O=C(C[N+](=O)[O-])OCc1ccccc1 + hydrogen chloride, Cl → chloromethylbenzene, ClCc1ccccc1 + O=C(O)C[N+](=O)[O-]
Broken: C-O in O=C(C[N+](=O)[O-])OCc1ccccc1 336.8, Cl-H in hydrogen chloride, Cl 431.1
Formed: C-Cl in chloromethylbenzene, ClCc1ccccc1 299.6, O-H in O=C(O)C[N+](=O)[O-] 470.7
ΔH = 767.9 - 770.3 = -2.4 kJ/mol